Enthalpies of homolysis, calculated (isolated molecules, 298.15 K, some bonds left out, machine-learned potential, ±1.9 kJ/mol)

CNc1cccs1:

{"bond": "C-N", "radicals_formed": "[CH3] + [NH]c1cccs1", "enthalpy_of_homolysis_kj_per_mol": 264}
{"bond": "N-H", "radicals_formed": "C[N]c1cccs1 + [H]", "enthalpy_of_homolysis_kj_per_mol": 327}
{"bond": "C-H", "radicals_formed": "[CH2]Nc1cccs1 + [H]", "enthalpy_of_homolysis_kj_per_mol": 384}
{"bond": "C-N", "radicals_formed": "C[NH] + [c]1cccs1", "enthalpy_of_homolysis_kj_per_mol": 427}
{"bond": "C-H", "radicals_formed": "CNc1c[c]cs1 + [H]", "enthalpy_of_homolysis_kj_per_mol": 480}
{"bond": "C-H", "radicals_formed": "CNc1[c]ccs1 + [H]", "enthalpy_of_homolysis_kj_per_mol": 485}
{"bond": "C-H", "radicals_formed": "CNc1cc[c]s1 + [H]", "enthalpy_of_homolysis_kj_per_mol": 493}

CNc1ccnc(S)c1:

{"bond": "C-N", "radicals_formed": "[CH3] + [NH]c1ccnc(S)c1", "enthalpy_of_homolysis_kj_per_mol": 328}
{"bond": "C-S", "radicals_formed": "CNc1c[c]ncc1 + [SH]", "enthalpy_of_homolysis_kj_per_mol": 356}
{"bond": "S-H", "radicals_formed": "CNc1ccnc([S])c1 + [H]", "enthalpy_of_homolysis_kj_per_mol": 362}
{"bond": "C-H", "radicals_formed": "[CH2]Nc1ccnc(S)c1 + [H]", "enthalpy_of_homolysis_kj_per_mol": 386}
{"bond": "N-H", "radicals_formed": "C[N]c1ccnc(S)c1 + [H]", "enthalpy_of_homolysis_kj_per_mol": 392}
{"bond": "C-N", "radicals_formed": "C[NH] + Sc1c[c]ccn1", "enthalpy_of_homolysis_kj_per_mol": 433}
{"bond": "C-H", "radicals_formed": "CNc1c[c]nc(S)c1 + [H]", "enthalpy_of_homolysis_kj_per_mol": 451}
{"bond": "C-H", "radicals_formed": "CNc1[c]c(S)ncc1 + [H]", "enthalpy_of_homolysis_kj_per_mol": 476}
{"bond": "C-H", "radicals_formed": "CNc1[c]cnc(S)c1 + [H]", "enthalpy_of_homolysis_kj_per_mol": 479}

CNc1ccncc1:

{"bond": "C-N", "radicals_formed": "[CH3] + [NH]c1ccncc1", "enthalpy_of_homolysis_kj_per_mol": 323}
{"bond": "C-H", "radicals_formed": "[CH2]Nc1ccncc1 + [H]", "enthalpy_of_homolysis_kj_per_mol": 385}
{"bond": "N-H", "radicals_formed": "C[N]c1ccncc1 + [H]", "enthalpy_of_homolysis_kj_per_mol": 389}
{"bond": "C-N", "radicals_formed": "C[NH] + [c]1ccncc1", "enthalpy_of_homolysis_kj_per_mol": 429}
{"bond": "C-H", "radicals_formed": "CNc1c[c]ncc1 + [H]", "enthalpy_of_homolysis_kj_per_mol": 447}
{"bond": "C-H", "radicals_formed": "CNc1[c]cncc1 + [H]", "enthalpy_of_homolysis_kj_per_mol": 474}

CNc1ccncn1:

{"bond": "C-N", "radicals_formed": "[CH3] + [NH]c1ccncn1", "enthalpy_of_homolysis_kj_per_mol": 344}
{"bond": "C-H", "radicals_formed": "[CH2]Nc1ccncn1 + [H]", "enthalpy_of_homolysis_kj_per_mol": 385}
{"bond": "N-H", "radicals_formed": "C[N]c1ccncn1 + [H]", "enthalpy_of_homolysis_kj_per_mol": 406}
{"bond": "C-N", "radicals_formed": "C[NH] + [c]1ccncn1", "enthalpy_of_homolysis_kj_per_mol": 437}
{"bond": "C-H", "radicals_formed": "CNc1c[c]ncn1 + [H]", "enthalpy_of_homolysis_kj_per_mol": 447}
{"bond": "C-H", "radicals_formed": "CNc1ccn[c]n1 + [H]", "enthalpy_of_homolysis_kj_per_mol": 452}
{"bond": "C-H", "radicals_formed": "CNc1[c]cncn1 + [H]", "enthalpy_of_homolysis_kj_per_mol": 476}

CNc1ccnnc1:

{"bond": "C-N", "radicals_formed": "[CH3] + [NH]c1ccnnc1", "enthalpy_of_homolysis_kj_per_mol": 326}
{"bond": "C-H", "radicals_formed": "[CH2]Nc1ccnnc1 + [H]", "enthalpy_of_homolysis_kj_per_mol": 385}
{"bond": "N-H", "radicals_formed": "C[N]c1ccnnc1 + [H]", "enthalpy_of_homolysis_kj_per_mol": 390}
{"bond": "C-N", "radicals_formed": "C[NH] + [c]1ccnnc1", "enthalpy_of_homolysis_kj_per_mol": 429}
{"bond": "C-H", "radicals_formed": "CNc1c[c]nnc1 + [H]", "enthalpy_of_homolysis_kj_per_mol": 453}
{"bond": "C-H", "radicals_formed": "CNc1[c]cnnc1 + [H]", "enthalpy_of_homolysis_kj_per_mol": 468}